Computed acidities (isolated molecules, 298.15 K, ±2 kJ/mol)

**CN(C)C(=O)CP(C)C**

{"ion_formed": "CN(C)C(=O)[CH-]P(C)C", "atom": "C", "deprotonation_enthalpy_kj_per_mol": 1516}

**CCC1CCC(C(C)C)CC1C(=O)O**

{"ion_formed": "CCC1CCC(C(C)C)CC1C(=O)[O-]", "atom": "O", "deprotonation_enthalpy_kj_per_mol": 1437}
{"ion_formed": "CCC1CCC(C(C)C)C[C-]1C(=O)O", "atom": "C", "deprotonation_enthalpy_kj_per_mol": 1540}

**C=CCC(=NO)c1ccc(OC)cc1**

{"ion_formed": "C=CCC(=N[O-])c1ccc(OC)cc1", "atom": "O", "deprotonation_enthalpy_kj_per_mol": 1476}

**CCc1cccc(C(=O)NCCO)c1**

{"ion_formed": "CCc1cccc(C(=O)[N-]CCO)c1", "atom": "N", "deprotonation_enthalpy_kj_per_mol": 1443}
{"ion_formed": "CCc1cccc(C(=O)NCC[O-])c1", "atom": "O", "deprotonation_enthalpy_kj_per_mol": 1501}